# Bonds broken and formed (calculated, gas phase, 298.15 K, bond dissociation enthalpies in kcal/mol, ±0.5 kcal/mol)

COCC(=O)CP(C)(C)=O + O (water) → CP(C)(=O)CO + COCC=O
Broken: C-C in COCC(=O)CP(C)(C)=O 85.9, O-H in O (water) 118.6
Formed: C-O in CP(C)(=O)CO 92.2, C-H in COCC=O 88.8
ΔH = 204.5 - 181.0 = 23.5 kcal/mol